**Acidities, calculated (gas phase, 298.15 K, machine-learned potential, ±0.02 eV)**

CC(C)CC(=O)CS(C)(=O)=O

ion formed,atom,deprotonation enthalpy (eV)
CC(C)CC(=O)[CH-]S(C)(=O)=O,C,14.734
CC(C)[CH-]C(=O)CS(C)(=O)=O,C,15.117
[CH2-]S(=O)(=O)CC(=O)CC(C)C,C,15.603

FC(F)(F)c1cc(C2CC2)n[nH]1

ion formed,atom,deprotonation enthalpy (eV)
FC(F)(F)c1cc(C2CC2)n[n-]1,N,14.680

OCCSSCc1ccccc1

ion formed,atom,deprotonation enthalpy (eV)
[O-]CCSSCc1ccccc1,O,15.660

OCC1CCC(c2ccccc2)C1

ion formed,atom,deprotonation enthalpy (eV)
[O-]CC1CCC(c2ccccc2)C1,O,15.909

C#CCN=CCC(=O)O

ion formed,atom,deprotonation enthalpy (eV)
C#CCN=C[CH-]C(=O)O,C,14.643
C#CCN=CCC(=O)[O-],O,14.650
[C-]#CCN=CCC(=O)O,C,15.571

CN(C)C1CCCCC1CO

ion formed,atom,deprotonation enthalpy (eV)
CN(C)C1CCCCC1C[O-],O,16.279

O=C(O)C1CCC(Cl)CC1

ion formed,atom,deprotonation enthalpy (eV)
O=C([O-])C1CCC(Cl)CC1,O,14.701
O=C(O)[C-]1CCC(Cl)CC1,C,15.694

COc1ccc(C2CCC=C2S)cc1

ion formed,atom,deprotonation enthalpy (eV)
COc1ccc(C2CCC=C2[S-])cc1,S,14.889

CC(F)CN

ion formed,atom,deprotonation enthalpy (eV)
CC(F)C[NH-],N,16.963

N#CC(CN)CCl

ion formed,atom,deprotonation enthalpy (eV)
N#CC(C[NH-])CCl,N,16.315